Bond dissociation enthalpies (computed, isolated molecules, 298.15 K, from a machine-learned potential, ±1.9 kJ/mol)

CSC(C)CNC(C)=O

bond: radicals formed | bond dissociation enthalpy (kJ/mol)
C-S: [CH3] (methyl radical) + CC(=O)NCC(C)[S] | 307.9
C-S: C[S] + C[CH]CNC(C)=O | 308.0
C-C: C[CH]SC + [CH2]NC(C)=O | 324.2
C-C: CS[CH]CNC(C)=O + [CH3] (methyl radical) | 351.9
C-C: CSC(C)CN[C]=O + [CH3] (methyl radical) | 370.3
C-H: CSC(C)[CH]NC(C)=O + [H] (hydrogen atom) | 383.7
C-H: CS[C](C)CNC(C)=O + [H] (hydrogen atom) | 390.2
C-H: [CH2]SC(C)CNC(C)=O + [H] (hydrogen atom) | 391.0
C-N: [CH2]C(C)SC + CC([NH])=O | 402.0
C-N: CSC(C)C[NH] + C[C]=O (acetyl radical) | 408.3
C-H: [CH2]C(=O)NCC(C)SC + [H] (hydrogen atom) | 413.3
C-H: [CH2]C(CNC(C)=O)SC + [H] (hydrogen atom) | 423.6
N-H: CSC(C)C[N]C(C)=O + [H] (hydrogen atom) | 452.8

CSC(C)COC(C)=O

C-S: C[S] + C[CH]COC(C)=O | 304.9
C-S: [CH3] (methyl radical) + CC(=O)OCC(C)[S] | 311.6
C-C: CS[CH]COC(C)=O + [CH3] (methyl radical) | 346.2
C-C: C[CH]SC + [CH2]OC(C)=O | 346.6
C-O: [CH2]C(C)SC + CC([O])=O | 371.0
C-H: CS[C](C)COC(C)=O + [H] (hydrogen atom) | 384.4
C-H: [CH2]SC(C)COC(C)=O + [H] (hydrogen atom) | 391.4
C-C: CSC(C)CO[C]=O + [CH3] (methyl radical) | 394.7
C-H: CSC(C)[CH]OC(C)=O + [H] (hydrogen atom) | 408.9
C-H: [CH2]C(=O)OCC(C)SC + [H] (hydrogen atom) | 413.9
C-O: CSC(C)C[O] + C[C]=O (acetyl radical) | 419.2
C-H: [CH2]C(COC(C)=O)SC + [H] (hydrogen atom) | 424.8

CSCC(C)Br

C-Br: C[CH]CSC + [Br] (bromine atom) | 292.9
C-S: C[S] + [CH2]C(C)Br | 297.1
C-S: [CH3] (methyl radical) + CC(Br)C[S] | 307.5
C-C: [CH2]SC + C[CH]Br | 341.2
C-C: CSC[CH]Br + [CH3] (methyl radical) | 372.6
C-H: CS[CH]C(C)Br + [H] (hydrogen atom) | 378.9
C-H: [CH2]SCC(C)Br + [H] (hydrogen atom) | 391.6
C-H: CSC[C](C)Br + [H] (hydrogen atom) | 402.5
C-H: [CH2]C(Br)CSC + [H] (hydrogen atom) | 418.5

CSCC(C)C#N

C-C: [CH2]SC + C[CH]C#N | 305.6
C-S: [CH3] (methyl radical) + CC(C#N)C[S] | 308.4
C-S: C[S] + [CH2]C(C)C#N | 308.5
C-C: CSC[CH]C#N + [CH3] (methyl radical) | 338.1
C-H: CSC[C](C)C#N + [H] (hydrogen atom) | 369.3
C-H: [CH2]SCC(C)C#N + [H] (hydrogen atom) | 391.7
C-H: CS[CH]C(C)C#N + [H] (hydrogen atom) | 391.8
C-H: [CH2]C(C#N)CSC + [H] (hydrogen atom) | 431.2
C-C: C[CH]CSC + [C]#N | 491.3

CSCC(C)C(F)(F)F

C-S: C[S] + [CH2]C(C)C(F)(F)F | 306.2
C-S: [CH3] (methyl radical) + CC(C[S])C(F)(F)F | 307.8
C-C: [CH2]SC + C[CH]C(F)(F)F | 343.6
C-C: CSC[CH]C(F)(F)F + [CH3] (methyl radical) | 379.1
C-H: CS[CH]C(C)C(F)(F)F + [H] (hydrogen atom) | 388.7
C-H: [CH2]SCC(C)C(F)(F)F + [H] (hydrogen atom) | 391.2
C-H: CSC[C](C)C(F)(F)F + [H] (hydrogen atom) | 408.3
C-C: C[CH]CSC + F[C](F)F | 410.9
C-H: [CH2]C(CSC)C(F)(F)F + [H] (hydrogen atom) | 429.7
C-F: CSCC(C)[C](F)F + [F] (fluorine atom) | 534.8

CSCC(C)F

C-S: [CH3] (methyl radical) + CC(F)C[S] | 306.6
C-S: C[S] + [CH2]C(C)F | 308.0
C-C: [CH2]SC + C[CH]F | 347.5
C-C: CSC[CH]F + [CH3] (methyl radical) | 380.9
C-H: CS[CH]C(C)F + [H] (hydrogen atom) | 387.8
C-H: [CH2]SCC(C)F + [H] (hydrogen atom) | 391.4
C-H: CSC[C](C)F + [H] (hydrogen atom) | 403.2
C-H: [CH2]C(F)CSC + [H] (hydrogen atom) | 431.5
C-F: C[CH]CSC + [F] (fluorine atom) | 473.6